## Tautomeric equilibria (computed, isolated molecules, 298.15 K, from a machine-learned potential, ±0.5 kcal/mol)

tautomer A,tautomer B,ΔH (A to B) (kcal/mol),ΔG (A to B) (kcal/mol)
CP(C)(=O)c1cccc(O)c1,CP(C)(=O)C1=CC=CC(=O)C1,18.4,17.6
CC(=O)Oc1cccc(C(=O)NCC(C)(C)C)c1,C=C(O)Oc1cccc(C(=O)NCC(C)(C)C)c1,25.2,25.7
CC(=O)Oc1cccc(C(=O)NCC(C)(C)C)c1,C=C(O)Oc1cccc(C(O)=NCC(C)(C)C)c1,39.0,39.4
CC(=O)Oc1cccc(C(=O)NCC(C)(C)C)c1,CC(=O)Oc1cccc(C(O)=NCC(C)(C)C)c1,13.7,13.6
CCC1CC(=O)N(N(C)C)C1,CCC1C=C(O)N(N(C)C)C1,23.2,23.8
O=CCC(O)=CC1CCC1,OC=CC(O)=CC1CCC1,3.3,3.7
O=CCC(O)=CC1CCC1,O=CC=C(O)CC1CCC1,-13.0,-12.1
O=CCC(O)=CC1CCC1,O=CCC(=O)CC1CCC1,-8.6,-9.0
O=CCC(O)=CC1CCC1,O=C(C=CO)CC1CCC1,-13.2,-12.4
CC(=O)C1CCCC1[N+](=O)[O-],C=C(O)C1CCCC1[N+](=O)[O-],11.2,11.8
CC(=O)C1CCCC1[N+](=O)[O-],CC(=O)C1=C([NH+]([O-])O)CCC1,29.0,28.7
CC(=O)C1CCCC1[N+](=O)[O-],C=C(O)C1CCCC1=[N+]([O-])O,19.0,20.5
CC(=O)C1CCCC1[N+](=O)[O-],CC(O)=C1CCCC1=[N+]([O-])O,10.7,11.4
CC(=O)Cc1ccc([N+](=O)[O-])s1,C=C(O)Cc1ccc([N+](=O)[O-])s1,10.6,11.2
CC(=O)Cc1ccc([N+](=O)[O-])s1,CC(O)=Cc1ccc([N+](=O)[O-])s1,5.0,5.7